Vibrations of C1C[C@@H]2CCS[C@H]2[C@H](Cc2nnn[nH]2)C1, C10H16N4S, calculated (gas phase, harmonic):

Vibrational wavenumbers, cm⁻¹: 48, 65, 81, 113, 128, 184, 188, 236, 295, 317, 339, 378, 400, 424, 460, 504, 529, 587, 644, 691, 699, 742, 763, 795, 835, 842, 872, 883, 909, 948, 970, 990, 998, 1003, 1029, 1068, 1077, 1081, 1089, 1101, 1114, 1127, 1133, 1152, 1161, 1207, 1227, 1239, 1252, 1274, 1280, 1295, 1305, 1320, 1328, 1339, 1359, 1370, 1379, 1385, 1395, 1399, 1413, 1465, 1487, 1488, 1492, 1494, 1503, 1506, 1592, 2998, 3011, 3020, 3025, 3026, 3034, 3042, 3055, 3076, 3077, 3080, 3088, 3098, 3114, 3136, 3573
Zero-point energy: 695 kJ/mol
Entropy at 298.15 K (vibrations below 60 cm^-1 counted as 60): 473.7 J/(mol K)
Rotational constants (GHz): 0.811, 0.433, 0.342